Calculated conformers of C[C@H]1C[C@H](OC(=O)n2ccnn2)CCS1 (gas phase, atoms numbered as in the SMILES, hydrogens last, machine-learned potential, ±0.004 eV):

conformer: shape | relative energy (eV)
1: C3-C4-O5-C6 155°; C4-O5-C6-O7 -1°; O5-C6-N8-C9 178°; C1 on C2 equatorial; O5 on C4 axial | 0.000
2: C3-C4-O5-C6 82°; C4-O5-C6-O7 2°; O5-C6-N8-C9 -178°; C1 on C2 equatorial; O5 on C4 axial | 0.000
3: C3-C4-O5-C6 156°; C4-O5-C6-O7 -1°; O5-C6-N8-C9 180°; C1 on C2 axial; O5 on C4 equatorial | 0.083
4: C3-C4-O5-C6 155°; C4-O5-C6-O7 -1°; O5-C6-N8-C9 0°; C1 on C2 equatorial; O5 on C4 axial | 0.087